**Calculated interaction energies (gas phase, molecules kept rigid in the shapes that they have in contact, zero with the same shapes far apart, from a machine-learned potential, ±0.4 kJ/mol)**

CBN(C)C and c1ccoc1 (furan), B···C:

distance (Å): energy (kJ/mol)
2.95: -5
3.15: -13
3.35: -14
3.55: -13
3.75: -12
4.05: -9
4.35: -6
4.85: -4
5.35: -2
6.35: -1
7.35: 0
9.35: 0

CNC(=O)CBr and CCl (chloromethane), C···Cl:

3.23: -8
3.43: -16
3.63: -18
3.83: -17
4.03: -15
4.33: -12
4.63: -9
5.13: -6
5.63: -4
6.63: -2
7.63: -1
9.63: 0

N#CCC(N)=O and C#N (hydrogen cyanide), O···C:

2.51: -15
2.71: -24
2.91: -27
3.11: -25
3.31: -23
3.61: -18
3.91: -14
4.41: -9
4.91: -6
5.91: -3
6.91: -2
8.91: -1

C#CCC(O)O and CNC (dimethylamine), H···N:

1.45: -16
1.65: -42
1.85: -47
2.05: -44
2.25: -38
2.55: -29
2.85: -21
3.35: -12
3.85: -7
4.85: -3
5.85: -1
7.85: 0

C#C (acetylene) and C=O (formaldehyde), C···C:

2.99: -4
3.19: -12
3.39: -13
3.59: -12
3.79: -11
4.09: -8
4.39: -6
4.89: -4
5.39: -2
6.39: -1
7.39: -1
9.39: 0

N[C@@H](Cl)C(=O)O and CC(=O)O (acetic acid), H···O:

1.34: -11
1.54: -42
1.74: -48
1.94: -45
2.14: -39
2.44: -29
2.74: -21
3.24: -13
3.74: -8
4.74: -4
5.74: -2
7.74: -1